Conformers, calculated (gas phase, atoms numbered as in the SMILES, hydrogens last, machine-learned potential, ±0.4 kJ/mol):

C[C@](Oc1nccc2ccccc12)(C(N)=O)[C@@H]1CO1:

| conformer | shape | energy above the lowest (kJ/mol) |
| --- | --- | --- |
| 1 | C1-C2-O3-C4 -70°; C2-O3-C4-N5 1°; C1-C2-C14-N15 165°; C2-C14-N15-H29 169°; C1-C2-C17-C18 -97° | 0.0 |
| 2 | C1-C2-O3-C4 -170°; C2-O3-C4-N5 -11°; C1-C2-C14-N15 -85°; C2-C14-N15-H29 173°; C1-C2-C17-C18 143°; hydrogen bond N15-H···O19 2.00 Å | 3.0 |
| 3 | C1-C2-O3-C4 -178°; C2-O3-C4-N5 10°; C1-C2-C14-N15 78°; C2-C14-N15-H29 173°; C1-C2-C17-C18 20° | 3.7 |
| 4 | C1-C2-O3-C4 -167°; C2-O3-C4-N5 -4°; C1-C2-C14-N15 -101°; C2-C14-N15-H29 -28°; C1-C2-C17-C18 31° | 10.6 |

C[C@H](Oc1ncn(B(O)O)n1)Sc1nn(C)cc1B(O)O:

| conformer | shape | energy above the lowest (kJ/mol) |
| --- | --- | --- |
| 1 | C1-C2-O3-C4 163°; C2-O3-C4-N5 -3°; C6-N7-B8-O9 -1°; N7-B8-O9-H27 180°; N7-B8-O10-H28 0°; hydrogen bond O10-H···N11 2.29 Å; hydrogen bond O21-H···N5 1.93 Å | 0.0 |
| 2 | C1-C2-O3-C4 -67°; C2-O3-C4-N5 -168°; C6-N7-B8-O9 174°; N7-B8-O9-H27 -1°; N7-B8-O10-H28 179° | 6.4 |
| 3 | C1-C2-O3-C4 -68°; C2-O3-C4-N5 176°; C6-N7-B8-O9 -3°; N7-B8-O9-H27 179°; N7-B8-O10-H28 -1° | 17.8 |
| 4 | C1-C2-O3-C4 163°; C2-O3-C4-N5 -34°; C6-N7-B8-O9 2°; N7-B8-O9-H27 -179°; N7-B8-O10-H28 -1°; hydrogen bond O10-H···N11 2.29 Å | 18.4 |
| 5 | C1-C2-O3-C4 166°; C2-O3-C4-N5 -22°; C6-N7-B8-O9 -2°; N7-B8-O9-H27 180°; N7-B8-O10-H28 0°; hydrogen bond O10-H···N11 2.26 Å | 37.4 |

C[C@H](Oc1ncn(/C=C/[C@@H]2C[C@@H]3CCC[C@H]3[C@H]2CO)n1)C(N)=O:

| conformer | shape | energy above the lowest (kJ/mol) |
| --- | --- | --- |
| 1 | C1-C2-O3-C4 83°; C2-O3-C4-N5 2°; C6-N7-C8-C9 -176°; C8-C9-C10-C11 -118°; C16-C17-C18-O19 60° | 0.0 |
| 2 | C1-C2-O3-C4 157°; C2-O3-C4-N5 -18°; C6-N7-C8-C9 -180°; C8-C9-C10-C11 -127°; C16-C17-C18-O19 172° | 0.8 |
| 3 | C1-C2-O3-C4 158°; C2-O3-C4-N5 -25°; C6-N7-C8-C9 179°; C8-C9-C10-C11 -122°; C16-C17-C18-O19 -70° | 3.0 |
| 4 | C1-C2-O3-C4 159°; C2-O3-C4-N5 -14°; C6-N7-C8-C9 -3°; C8-C9-C10-C11 -120°; C16-C17-C18-O19 -70° | 9.3 |
| 5 | C1-C2-O3-C4 174°; C2-O3-C4-N5 179°; C6-N7-C8-C9 -180°; C8-C9-C10-C11 -3°; C16-C17-C18-O19 176° | 11.9 |

C[C@H](Oc1ncn(/C=C/[C@@H]2C[C@@H]3CCC[C@@H]3[C@@H]2CO)n1)C(N)=O:

| conformer | shape | energy above the lowest (kJ/mol) |
| --- | --- | --- |
| 1 | C1-C2-O3-C4 82°; C2-O3-C4-N5 180°; C6-N7-C8-C9 -178°; C8-C9-C10-C11 -126°; C16-C17-C18-O19 63° | 0.0 |
| 2 | C1-C2-O3-C4 81°; C2-O3-C4-N5 4°; C6-N7-C8-C9 180°; C8-C9-C10-C11 -4°; C16-C17-C18-O19 74° | 8.3 |
| 3 | C1-C2-O3-C4 147°; C2-O3-C4-N5 -172°; C6-N7-C8-C9 175°; C8-C9-C10-C11 -4°; C16-C17-C18-O19 -67°; hydrogen bond N22-H···N20 2.11 Å | 10.8 |
| 4 | C1-C2-O3-C4 158°; C2-O3-C4-N5 -24°; C6-N7-C8-C9 11°; C8-C9-C10-C11 -128°; C16-C17-C18-O19 -68° | 11.6 |
| 5 | C1-C2-O3-C4 -63°; C2-O3-C4-N5 -8°; C6-N7-C8-C9 -176°; C8-C9-C10-C11 -135°; C16-C17-C18-O19 176° | 11.7 |

C[C@H](Oc1ncn(/C=C\[C@H]2C[C@H]3CCC[C@@H]3[C@H]2CO)n1)C(N)=O:

| conformer | shape | energy above the lowest (kJ/mol) |
| --- | --- | --- |
| 1 | C1-C2-O3-C4 173°; C2-O3-C4-N5 179°; C6-N7-C8-C9 -149°; C8-C9-C10-C11 128°; C16-C17-C18-O19 -172°; hydrogen bond O19-H···N20 1.92 Å; hydrogen bond N22-H···O19 2.07 Å | 0.0 |
| 2 | C1-C2-O3-C4 82°; C2-O3-C4-N5 2°; C6-N7-C8-C9 41°; C8-C9-C10-C11 125°; C16-C17-C18-O19 -173° | 17.0 |
| 3 | C1-C2-O3-C4 82°; C2-O3-C4-N5 1°; C6-N7-C8-C9 47°; C8-C9-C10-C11 122°; C16-C17-C18-O19 -173° | 21.3 |
| 4 | C1-C2-O3-C4 81°; C2-O3-C4-N5 3°; C6-N7-C8-C9 20°; C8-C9-C10-C11 149°; C16-C17-C18-O19 54° | 24.7 |
| 5 | C1-C2-O3-C4 176°; C2-O3-C4-N5 -9°; C6-N7-C8-C9 -177°; C8-C9-C10-C11 155°; C16-C17-C18-O19 -59° | 31.3 |

C[C@H](Oc1ncncn1)[N+](=O)[O-]:

| conformer | shape | energy above the lowest (kJ/mol) |
| --- | --- | --- |
| 1 | C1-C2-O3-C4 172°; C2-O3-C4-N5 180°; C1-C2-N10-O11 -75° | 0.0 |
| 2 | C1-C2-O3-C4 -67°; C2-O3-C4-N5 178°; C1-C2-N10-O11 152° | 16.9 |
| 3 | C1-C2-O3-C4 88°; C2-O3-C4-N5 177°; C1-C2-N10-O11 94° | 17.0 |